Computed proton affinities (isolated molecules, 298.15 K, ±0.02 eV):

NCC1=CC(=O)C=CC1=O

| ion formed | atom | proton affinity (eV) |
| --- | --- | --- |
| [NH3+]CC1=CC(=O)C=CC1=O | N | 9.466 |
| NCC1=CC(=[OH+])C=CC1=O | O | 8.639 |

Nc1ccc(C2=CC(=O)C=CC2=O)cc1

| ion formed | atom | proton affinity (eV) |
| --- | --- | --- |
| Nc1ccc(C2=CC(=[OH+])C=CC2=O)cc1 | O | 9.397 |
| [NH3+]c1ccc(C2=CC(=O)C=CC2=O)cc1 | N | 8.996 |
| Nc1ccc(C2=CC(=O)C=CC2=[OH+])cc1 | O | 8.868 |

O=C1C=CC(=O)C(Br)=C1

| ion formed | atom | proton affinity (eV) |
| --- | --- | --- |
| O=C1C=CC(=[OH+])C=C1Br | O | 8.279 |
| O=C1C=CC(=[OH+])C(Br)=C1 | O | 8.258 |

O=C1C=CC(=O)C(C2CC2)=C1

| ion formed | atom | proton affinity (eV) |
| --- | --- | --- |
| O=C1C=CC(=[OH+])C=C1C1CC1 | O | 8.775 |
| O=C1C=CC(=[OH+])C(C2CC2)=C1 | O | 8.550 |

O=C1C=CC(=O)C(C2CCC2)=C1

| ion formed | atom | proton affinity (eV) |
| --- | --- | --- |
| O=C1C=CC(=[OH+])C=C1C1CCC1 | O | 8.634 |
| O=C1C=CC(=[OH+])C(C2CCC2)=C1 | O | 8.542 |

O=C1C=CC(=O)C(CC(=O)O)=C1

| ion formed | atom | proton affinity (eV) |
| --- | --- | --- |
| O=C1C=CC(=[OH+])C(CC(=O)O)=C1 | O | 8.815 |
| O=C(O)CC1=CC(=[OH+])C=CC1=O | O | 8.470 |